## Conformers, computed (isolated molecules, atoms numbered as in the SMILES, hydrogens last, machine-learned potential, ±0.1 kcal/mol)

### c1cc(S[C@@H]2C[C@@H]3CCCC[C@@H]3C2)c2cccnc2c1

conformer: shape | relative energy (kcal/mol)
1: C2-C3-S4-C5 -87°; C3-S4-C5-C6 63°; C6 on C7 axial; C13 on C12 equatorial | 0.00
2: C2-C3-S4-C5 -87°; C3-S4-C5-C6 65°; C6 on C7 axial; C13 on C12 equatorial | 0.00
3: C2-C3-S4-C5 -107°; C3-S4-C5-C6 -178°; C6 on C7 axial; C13 on C12 equatorial | 0.30
4: C2-C3-S4-C5 107°; C3-S4-C5-C6 -58°; C6 on C7 axial; C13 on C12 equatorial | 0.35
5: C2-C3-S4-C5 -1°; C3-S4-C5-C6 -169°; C6 on C7 axial; C13 on C12 equatorial | 0.40

### CC(=O)C/C=C/C=C/C=C\c1ccncc1

1: C1-C2-C4-C5 85°; C2-C4-C5-C6 -111°; C5-C6-C7-C8 -179°; C7-C8-C9-C10 178°; C9-C10-C11-C12 141° | 0.00
2: C1-C2-C4-C5 170°; C2-C4-C5-C6 -129°; C5-C6-C7-C8 -180°; C7-C8-C9-C10 -176°; C9-C10-C11-C12 40° | 0.01
3: C1-C2-C4-C5 -85°; C2-C4-C5-C6 116°; C5-C6-C7-C8 -180°; C7-C8-C9-C10 175°; C9-C10-C11-C12 141° | 0.02
4: C1-C2-C4-C5 167°; C2-C4-C5-C6 -130°; C5-C6-C7-C8 180°; C7-C8-C9-C10 177°; C9-C10-C11-C12 -40° | 0.02

### CCC[C@H](C)CC(=O)OC

1: C1-C2-C3-C4 -176°; C2-C3-C4-C5 -64°; C3-C4-C6-C7 -69°; C4-C6-C7-O8 -20°; C6-C7-O9-C10 177° | 0.00
2: C1-C2-C3-C4 -175°; C2-C3-C4-C5 -62°; C3-C4-C6-C7 -167°; C4-C6-C7-O8 21°; C6-C7-O9-C10 -177° | 0.06
3: C1-C2-C3-C4 174°; C2-C3-C4-C5 -171°; C3-C4-C6-C7 -171°; C4-C6-C7-O8 26°; C6-C7-O9-C10 -177° | 0.11
4: C1-C2-C3-C4 175°; C2-C3-C4-C5 -180°; C3-C4-C6-C7 -80°; C4-C6-C7-O8 -36°; C6-C7-O9-C10 178° | 0.35
5: C1-C2-C3-C4 57°; C2-C3-C4-C5 -177°; C3-C4-C6-C7 -172°; C4-C6-C7-O8 28°; C6-C7-O9-C10 -177° | 0.38

### N#Cc1cccc2cc(Cc3ccccc3)[nH]c12

1: C8-C9-C10-C11 -140°; C9-C10-C11-C12 -109° | 0.00
2: C8-C9-C10-C11 0°; C9-C10-C11-C12 -89° | 0.57
3: C8-C9-C10-C11 -2°; C9-C10-C11-C12 98° | 0.61